## Reaction enthalpies from bond strengths, computed (isolated molecules, 298.15 K, bond dissociation enthalpies in kJ/mol, ±2 kJ/mol)

CC(=O)Oc1cc(CO)on1 + C -> Cc1cc(CO)on1 + CC(=O)O; broken C-O in CC(=O)Oc1cc(CO)on1 429.5, C-H in C 438.0; formed C-C in Cc1cc(CO)on1 460.6, O-H in CC(=O)O 457.3; ΔH 867.5 - 917.9 = -50.4 kJ/mol

CC(=O)Nc1cnc(C2CC2)cn1 + [H][H] -> Nc1cnc(C2CC2)cn1 + CC=O; broken N-C in CC(=O)Nc1cnc(C2CC2)cn1 353.3, H-H in [H][H] 435.4; formed N-H in Nc1cnc(C2CC2)cn1 386.8, C-H in CC=O 372.9; ΔH 788.7 - 759.7 = 29.0 kJ/mol

C#Cc1cccc(C=CCC#N)c1 + ClCl -> Cl + C#Cc1cc(C=CCC#N)ccc1Cl; broken H-C in C#Cc1cccc(C=CCC#N)c1 478.5, Cl-Cl in ClCl 242.0; formed H-Cl in Cl 431.1, C-Cl in C#Cc1cc(C=CCC#N)ccc1Cl 407.0; ΔH 720.5 - 838.1 = -117.6 kJ/mol